## Geometry of C=C[C@@H](C[C@@H](C=C)OC(F)(F)F)[C@H]1CO1, C10H13F3O2 (computed, gas phase, Å, at the energy minimum)

Rotational constants (GHz): 0.917, 0.333, 0.321

28
C=C[C@@H](C[C@@H](C=C)OC(F)(F)F)[C@H]1CO1 C10H13F3O2
C -2.315 1.348 0.883
H -1.369 -2.812 0.861
C 1.802 -1.553 1.121
O 0.323 2.528 -1.094
H -2.901 1.688 1.725
H 1.143 -1.766 3.111
C -0.032 -1.730 -0.500
O -1.411 -1.488 -0.803
H 2.829 -2.427 2.740
H 2.615 -1.735 0.424
C 0.591 -0.862 0.567
C 0.977 0.510 0.006
H 1.523 1.074 0.763
F 0.513 1.602 -3.109
H -0.625 2.515 1.352
H -0.145 -0.737 1.365
C 1.932 -1.938 2.390
H 0.581 -1.904 -1.380
F -1.262 2.713 -2.646
H -1.168 -3.601 -0.787
H 1.648 0.378 -0.846
C -1.079 1.796 0.679
C -0.218 1.336 -0.451
C -1.049 -2.722 -0.169
H -2.760 0.625 0.214
H -0.816 0.781 -1.171
F 0.621 3.741 -2.852
C 0.050 2.640 -2.393